**Effects of one substituent (calculated, gas phase, 298.15 K, ±2 kJ/mol)**

Bond dissociation enthalpy

substituent	molecule	product	bond dissociation enthalpy (kJ/mol)
2-furyl	CC(=O)CC=C=Cc1ccco1	CC(=O)C[C]=C=Cc1ccco1 + [H]	337.3
4-methoxyphenyl	COc1ccc(C=C=CCC(C)=O)cc1	COc1ccc(C=C=[C]CC(C)=O)cc1 + [H]	342.0
4-pyridyl	CC(=O)CC=C=Cc1ccncc1	CC(=O)C[C]=C=Cc1ccncc1 + [H]	347.9
allyl	C=CCC=C=CCC(C)=O	C=CCC=C=[C]CC(C)=O + [H]	369.2
H	C=C=CCC(C)=O	C=C=[C]CC(C)=O + [H]	370.7
difluoromethyl	CC(=O)CC=C=CC(F)F	CC(=O)C[C]=C=CC(F)F + [H]	376.5

substituent	molecule	product	bond dissociation enthalpy (kJ/mol)
dimethylphosphino	CP(C)CSC(=O)CCCO	CP(C)CS[C]=O + [CH2]CCO	350.4
vinyl	C=CCSC(=O)CCCO	C=CCS[C]=O + [CH2]CCO	351.2
oxiranyl	O=C(CCCO)SCC1CO1	O=[C]SCC1CO1 + [CH2]CCO	353.7
H	CSC(=O)CCCO	CS[C]=O + [CH2]CCO	354.4
silyl	O=C(CCCO)SC[SiH3]	O=[C]SC[SiH3] + [CH2]CCO	357.9
2-furyl	O=C(CCCO)SCc1ccco1	O=[C]SCc1ccco1 + [CH2]CCO	358.8

Deprotonation enthalpy

substituent	molecule	product	deprotonation enthalpy (kJ/mol)
acetyl	CC(=O)CCCCCC(=O)O	CC(=O)[CH-]CCCCC(=O)O	1428.8
formyl	O=CCCCCCC(=O)O	O=C[CH-]CCCCC(=O)O	1430.0
nitro	O=C(O)CCCCC[N+](=O)[O-]	O=C(O)CCCC[CH-][N+](=O)[O-]	1475.8
methylsulfonyl	CS(=O)(=O)CCCCCC(=O)O	CS(=O)(=O)[CH-]CCCCC(=O)O	1509.5
methoxycarbonyl	COC(=O)CCCCCC(=O)O	COC(=O)[CH-]CCCCC(=O)O	1529.8
cyano	N#CCCCCCC(=O)O	N#C[CH-]CCCCC(=O)O	1558.3